Conformers, calculated (gas phase, atoms numbered as in the SMILES, hydrogens last, machine-learned potential, ±0.4 kJ/mol)

Cc1nnc(N[C@@H](O)C[C@@H]2COc3ccccc32)[nH]1

{"conformer": "1", "shape": "N4-C5-N6-C7 -3°; C5-N6-C7-O8 59°; N6-C7-O8-H25 -64°; N6-C7-C9-C10 176°; C7-C9-C10-C11 -73°; hydrogen bond O8-H···N4 2.09 Å", "energy_above_the_lowest_kj_per_mol": 0.0}
{"conformer": "2", "shape": "N4-C5-N6-C7 -3°; C5-N6-C7-O8 60°; N6-C7-O8-H25 -64°; N6-C7-C9-C10 178°; C7-C9-C10-C11 -63°; hydrogen bond O8-H···N4 2.08 Å", "energy_above_the_lowest_kj_per_mol": 1.1}
{"conformer": "3", "shape": "N4-C5-N6-C7 8°; C5-N6-C7-O8 -57°; N6-C7-O8-H25 62°; N6-C7-C9-C10 58°; C7-C9-C10-C11 -78°; hydrogen bond O8-H···N4 2.09 Å", "energy_above_the_lowest_kj_per_mol": 8.2}
{"conformer": "4", "shape": "N4-C5-N6-C7 -138°; C5-N6-C7-O8 -70°; N6-C7-O8-H25 -55°; N6-C7-C9-C10 84°; C7-C9-C10-C11 63°; hydrogen bond N19-H···O8 2.26 Å", "energy_above_the_lowest_kj_per_mol": 8.7}
{"conformer": "5", "shape": "N4-C5-N6-C7 138°; C5-N6-C7-O8 77°; N6-C7-O8-H25 58°; N6-C7-C9-C10 59°; C7-C9-C10-C11 164°", "energy_above_the_lowest_kj_per_mol": 8.8}

COC[C@@H]1C(=O)N[C@@H]1NC(C)=O

{"conformer": "1", "shape": "C1-O2-C3-C4 -172°; O2-C3-C4-C5 50°; N7-C8-N9-C10 94°; C8-N9-C10-C11 -177°; hydrogen bond N9-H···O2 2.05 Å", "energy_above_the_lowest_kj_per_mol": 0.0}
{"conformer": "2", "shape": "C1-O2-C3-C4 -98°; O2-C3-C4-C5 49°; N7-C8-N9-C10 98°; C8-N9-C10-C11 -178°; hydrogen bond N9-H···O2 2.04 Å", "energy_above_the_lowest_kj_per_mol": 0.4}
{"conformer": "3", "shape": "C1-O2-C3-C4 -172°; O2-C3-C4-C5 50°; N7-C8-N9-C10 94°; C8-N9-C10-C11 -174°; hydrogen bond N9-H···O2 2.05 Å", "energy_above_the_lowest_kj_per_mol": 0.4}
{"conformer": "4", "shape": "C1-O2-C3-C4 175°; O2-C3-C4-C5 164°; N7-C8-N9-C10 64°; C8-N9-C10-C11 175°; hydrogen bond N9-H···O2 2.15 Å", "energy_above_the_lowest_kj_per_mol": 1.5}
{"conformer": "5", "shape": "C1-O2-C3-C4 73°; O2-C3-C4-C5 159°; N7-C8-N9-C10 66°; C8-N9-C10-C11 175°; hydrogen bond N9-H···O2 2.12 Å", "energy_above_the_lowest_kj_per_mol": 5.2}

FC(F)(F)[C@@H]1CCC[C@@H](C[C@H]2Nc3ccccc32)C[C@H]1Cl

{"conformer": "1", "shape": "F1-C2-C5-C6 -53°; C8-C9-C10-C11 -168°; C9-C10-C11-N12 68°", "energy_above_the_lowest_kj_per_mol": 0.0}
{"conformer": "2", "shape": "F1-C2-C5-C6 66°; C8-C9-C10-C11 -61°; C9-C10-C11-N12 80°", "energy_above_the_lowest_kj_per_mol": 0.6}
{"conformer": "3", "shape": "F1-C2-C5-C6 -62°; C8-C9-C10-C11 -95°; C9-C10-C11-N12 -57°", "energy_above_the_lowest_kj_per_mol": 0.9}
{"conformer": "4", "shape": "F1-C2-C5-C6 179°; C8-C9-C10-C11 65°; C9-C10-C11-N12 82°", "energy_above_the_lowest_kj_per_mol": 1.0}
{"conformer": "5", "shape": "F1-C2-C5-C6 -53°; C8-C9-C10-C11 -157°; C9-C10-C11-N12 -57°", "energy_above_the_lowest_kj_per_mol": 4.0}

FC(F)(F)[C@@H]1CCC[C@H](C[C@@H]2Nc3ccccc32)C[C@@H]1Cl

{"conformer": "1", "shape": "F1-C2-C5-C6 173°; C8-C9-C10-C11 164°; C9-C10-C11-N12 -70°", "energy_above_the_lowest_kj_per_mol": 0.0}
{"conformer": "2", "shape": "F1-C2-C5-C6 -179°; C8-C9-C10-C11 88°; C9-C10-C11-N12 60°", "energy_above_the_lowest_kj_per_mol": 0.0}
{"conformer": "3", "shape": "F1-C2-C5-C6 -68°; C8-C9-C10-C11 63°; C9-C10-C11-N12 162°", "energy_above_the_lowest_kj_per_mol": 2.1}
{"conformer": "4", "shape": "F1-C2-C5-C6 -69°; C8-C9-C10-C11 -63°; C9-C10-C11-N12 -78°", "energy_above_the_lowest_kj_per_mol": 4.6}
{"conformer": "5", "shape": "F1-C2-C5-C6 51°; C8-C9-C10-C11 69°; C9-C10-C11-N12 -82°", "energy_above_the_lowest_kj_per_mol": 5.5}